# Computed geometry (gas phase, Å, at the energy minimum)

## O/C(=C\CF)Cc1ccc(C(F)(F)F)cc1, C11H10F4O

Rotational constants (GHz): 1.266, 0.199, 0.190

26
O/C(=C\CF)Cc1ccc(C(F)(F)F)cc1
O -2.3120 0.9390 2.8098
C -1.5785 0.7380 1.6837
C -1.8140 1.3230 0.5036
C -2.9477 2.2486 0.2169
F -3.3070 2.9882 1.3577
C -0.4669 -0.2330 1.9621
C 0.3897 -0.5566 0.7740
C 0.0370 -1.5875 -0.0963
C 0.8082 -1.8696 -1.2155
C 1.9464 -1.1132 -1.4738
C 2.8076 -1.4495 -2.6534
F 3.5186 -0.3974 -3.0721
F 2.0848 -1.8821 -3.6931
F 3.6862 -2.4214 -2.3641
C 2.3125 -0.0823 -0.6169
C 1.5331 0.1910 0.5000
H -2.9128 1.6768 2.6557
H -1.1522 1.0969 -0.3187
H -2.6814 2.9695 -0.5526
H -3.8499 1.7184 -0.0905
H 0.1418 0.1811 2.7681
H -0.9251 -1.1418 2.3586
H -0.8521 -2.1709 0.1030
H 0.5254 -2.6677 -1.8864
H 3.1951 0.5047 -0.8239
H 1.8133 0.9978 1.1641

## O/C(=C/Cc1ccccc1)CF, C10H11FO

Rotational constants (GHz): 2.349, 0.397, 0.382

23
O/C(=C/Cc1ccccc1)CF
O -0.8152 -1.5465 -3.1845
C -0.1977 -0.5661 -2.4544
C 0.5400 -0.8983 -1.3940
C 1.2156 0.0444 -0.4454
C 0.5655 0.0612 0.9208
C 1.2957 -0.2477 2.0651
C 0.6969 -0.2199 3.3219
C -0.6437 0.1204 3.4469
C -1.3834 0.4287 2.3085
C -0.7826 0.3946 1.0571
C -0.5225 0.8160 -2.9116
F -0.3869 0.8671 -4.3021
H -0.9699 -1.2043 -4.0697
H 0.6178 -1.9558 -1.1714
H 2.2589 -0.2534 -0.3287
H 1.2271 1.0587 -0.8459
H 2.3412 -0.5130 1.9730
H 1.2784 -0.4652 4.1996
H -1.1108 0.1428 4.4210
H -2.4283 0.6912 2.3971
H -1.3675 0.6187 0.1737
H -1.5629 1.0614 -2.6946
H 0.1343 1.5649 -2.4823

## O/C(=C/Cl)CBr, C3H4BrClO

Rotational constants (GHz): 3.573, 0.821, 0.696

10
O/C(=C/Cl)CBr
O -0.4165 -1.5059 0.6257
C 0.0204 -0.2441 0.3486
C 0.3980 0.5267 1.3709
Cl 1.0735 2.0969 1.1705
C 0.1159 0.1347 -1.0815
Br -1.6308 -0.0813 -1.9423
H -1.0695 -1.7496 -0.0409
H 0.3259 0.1844 2.3901
H 0.4041 1.1686 -1.2153
H 0.7790 -0.5304 -1.6258

## O/C(=C/Cl)CCCl, C4H6Cl2O

Rotational constants (GHz): 3.669, 0.842, 0.729

13
O/C(=C/Cl)CCCl
O -1.7277 -0.4460 -0.7512
C -0.8394 -0.2888 0.2750
C -1.3402 0.0395 1.4683
Cl -0.3705 0.1819 2.8881
C 0.6052 -0.5523 -0.0130
C 1.3081 0.5794 -0.7417
Cl 0.6713 0.8046 -2.4071
H -1.2738 -0.2570 -1.5790
H -2.3930 0.2138 1.6150
H 1.1295 -0.7026 0.9298
H 0.6909 -1.4704 -0.5964
H 1.1730 1.5279 -0.2316
H 2.3666 0.3700 -0.8560

## O/C(=C/Cl)COc1ccccc1, C9H9ClO2

Rotational constants (GHz): 1.482, 0.475, 0.403

21
O/C(=C/Cl)COc1ccccc1
O -0.4336 0.8234 -2.6879
C -0.5165 1.6539 -1.6149
C 0.2262 2.7603 -1.5933
Cl 0.1612 3.8826 -0.2837
C -1.5113 1.2408 -0.5688
O -1.5088 -0.1719 -0.4145
C -0.4795 -0.7254 0.3099
C -0.5526 -2.1066 0.4810
C 0.4360 -2.7640 1.1950
C 1.5021 -2.0525 1.7417
C 1.5644 -0.6788 1.5645
C 0.5782 -0.0010 0.8478
H -0.8232 -0.0185 -2.4238
H 0.9037 3.0187 -2.3896
H -2.5172 1.4796 -0.9119
H -1.3325 1.7488 0.3761
H -1.3897 -2.6402 0.0542
H 0.3738 -3.8348 1.3264
H 2.2730 -2.5661 2.2969
H 2.3873 -0.1155 1.9810
H 0.6590 1.0671 0.7138